Conformers, calculated (isolated molecules, atoms numbered as in the SMILES, hydrogens last, ±0.1 kcal/mol):

CC(C)(CCC(=O)[C@@]12CCCC[C@@H]1CCC2)c1ccncc1:

conformer  shape                                                                                                                                               ΔE (kcal/mol)
1          C1-C2-C4-C5 -71°; C2-C4-C5-C6 -103°; C4-C5-C6-O7 -21°; C5-C6-C8-C9 53°; C1-C2-C17-C18 -3°; C6 on C8 axial; C16 on C8 equatorial; C14 on C13 axial   0.00
2          C1-C2-C4-C5 -171°; C2-C4-C5-C6 103°; C4-C5-C6-O7 23°; C5-C6-C8-C9 -166°; C1-C2-C17-C18 65°; C6 on C8 axial; C16 on C8 equatorial; C14 on C13 axial  0.43
3          C1-C2-C4-C5 -63°; C2-C4-C5-C6 -169°; C4-C5-C6-O7 10°; C5-C6-C8-C9 -159°; C1-C2-C17-C18 1°; C6 on C8 axial; C16 on C8 equatorial; C14 on C13 axial   0.95
4          C1-C2-C4-C5 -67°; C2-C4-C5-C6 -175°; C4-C5-C6-O7 6°; C5-C6-C8-C9 -159°; C1-C2-C17-C18 179°; C6 on C8 axial; C16 on C8 equatorial; C14 on C13 axial  0.98
5          C1-C2-C4-C5 -66°; C2-C4-C5-C6 86°; C4-C5-C6-O7 20°; C5-C6-C8-C9 75°; C1-C2-C17-C18 4°; C6 on C8 equatorial; C16 on C8 axial; C14 on C13 equatorial  1.76

CC(C)(CCC(=O)[C@@]12CCCC[C@H]1CCC2)c1ccncc1:

conformer  shape                                                                                                                                                   ΔE (kcal/mol)
1          C1-C2-C4-C5 65°; C2-C4-C5-C6 167°; C4-C5-C6-O7 -13°; C5-C6-C8-C9 46°; C1-C2-C17-C18 4°; C6 on C8 axial; C16 on C8 equatorial; C14 on C13 equatorial     0.00
2          C1-C2-C4-C5 179°; C2-C4-C5-C6 169°; C4-C5-C6-O7 54°; C5-C6-C8-C9 60°; C1-C2-C17-C18 62°; C6 on C8 axial; C16 on C8 equatorial; C14 on C13 equatorial    0.24
3          C1-C2-C4-C5 179°; C2-C4-C5-C6 162°; C4-C5-C6-O7 55°; C5-C6-C8-C9 59°; C1-C2-C17-C18 -122°; C6 on C8 axial; C16 on C8 equatorial; C14 on C13 equatorial  0.29
4          C1-C2-C4-C5 -65°; C2-C4-C5-C6 -89°; C4-C5-C6-O7 -14°; C5-C6-C8-C9 47°; C1-C2-C17-C18 130°; C6 on C8 axial; C16 on C8 equatorial; C14 on C13 equatorial  1.85

C[C@@H](c1nsc(S(=O)(=O)[C@@H]2CNCN(C(=O)CN)C2)n1)[C@H](Cl)NN:

conformer  shape                                                                                                                              ΔE (kcal/mol)
1          C1-C2-C3-N4 -112°; S5-C6-S7-O8 1°; C6-S7-C10-C11 43°; C13-N14-C15-O16 -7°; N14-C15-C17-N18 92°; hydrogen bond N18-H···O9 2.23 Å    0.00
2          C1-C2-C3-N4 69°; S5-C6-S7-O8 -23°; C6-S7-C10-C11 173°; C13-N14-C15-O16 -168°; N14-C15-C17-N18 59°                                  3.47
3          C1-C2-C3-N4 11°; S5-C6-S7-O8 24°; C6-S7-C10-C11 73°; C13-N14-C15-O16 -7°; N14-C15-C17-N18 57°; hydrogen bond N24-H···O16 2.10 Å    3.64
4          C1-C2-C3-N4 39°; S5-C6-S7-O8 14°; C6-S7-C10-C11 68°; C13-N14-C15-O16 -2°; N14-C15-C17-N18 165°; hydrogen bond N23-H···O16 1.99 Å   4.12
5          C1-C2-C3-N4 0°; S5-C6-S7-O8 4°; C6-S7-C10-C11 -70°; C13-N14-C15-O16 159°; N14-C15-C17-N18 -169°; hydrogen bond N23-H···N20 2.20 Å  4.65

C#Cc1ccc(N(C)C)cc1NC:

conformer  shape                                    ΔE (kcal/mol)
1          C5-C6-N7-C8 165°; C10-C11-N12-C13 15°    0.00
2          C5-C6-N7-C8 164°; C10-C11-N12-C13 -126°  5.01

NN[C@@H]1CCC[C@@H]2C[C@@H](OC(F)(F)F)OC[C@@H]2S1:

conformer  shape                                                                                                                                        ΔE (kcal/mol)
1          H19-N1-N2-C3 -84°; N1-N2-C3-C4 -161°; C8-C9-O10-C11 -159°; C9-O10-C11-F12 57°; C6 on C7 equatorial; O10 on C9 axial; S18 on C17 axial        0.00
2          H19-N1-N2-C3 -85°; N1-N2-C3-C4 -161°; C8-C9-O10-C11 -150°; C9-O10-C11-F12 -56°; C6 on C7 equatorial; O10 on C9 axial; S18 on C17 axial       0.07
3          H19-N1-N2-C3 -84°; N1-N2-C3-C4 -161°; C8-C9-O10-C11 -63°; C9-O10-C11-F12 -159°; C6 on C7 equatorial; O10 on C9 axial; S18 on C17 axial       1.95
4          H19-N1-N2-C3 -34°; N1-N2-C3-C4 -179°; C8-C9-O10-C11 -147°; C9-O10-C11-F12 -54°; C6 on C7 axial; O10 on C9 equatorial; S18 on C17 equatorial  2.45
5          H19-N1-N2-C3 -33°; N1-N2-C3-C4 179°; C8-C9-O10-C11 -155°; C9-O10-C11-F12 179°                                                                3.72